## Computed conformers (isolated molecules, atoms numbered as in the SMILES, hydrogens last, from a machine-learned potential, ±0.1 kcal/mol)

### C#CCC[C@H](Cl)C=O

| conformer | shape | relative energy (kcal/mol) |
| --- | --- | --- |
| 1 | C2-C3-C4-C5 -60°; C3-C4-C5-Cl6 -65°; C4-C5-C7-O8 -12° | 0.00 |
| 2 | C2-C3-C4-C5 61°; C3-C4-C5-Cl6 -169°; C4-C5-C7-O8 -2° | 0.46 |
| 3 | C2-C3-C4-C5 -60°; C3-C4-C5-Cl6 -62°; C4-C5-C7-O8 -97° | 0.57 |
| 4 | C2-C3-C4-C5 -177°; C3-C4-C5-Cl6 -64°; C4-C5-C7-O8 -12° | 1.28 |
| 5 | C2-C3-C4-C5 64°; C3-C4-C5-Cl6 -171°; C4-C5-C7-O8 -100° | 1.29 |

### N#C[C@H]1CC[C@H]2CCSC[C@H]2CC1

| conformer | shape | relative energy (kcal/mol) |
| --- | --- | --- |
| 1 | C5 on C6 axial; C12 on C11 equatorial | 0.00 |
| 2 | differs in other angles | 1.41 |
| 3 | differs in other angles | 2.73 |
| 4 | differs in other angles | 3.89 |
| 5 | differs in other angles | 4.61 |

### N#C[C@H]1CC[C@@H]2CCSC[C@@H]2CC1

| conformer | shape | relative energy (kcal/mol) |
| --- | --- | --- |
| 1 | C5 on C6 equatorial; C12 on C11 axial | 0.00 |
| 2 | C5 on C6 equatorial; C12 on C11 axial | 1.75 |
| 3 | differs in other angles | 3.17 |
| 4 | differs in other angles | 5.18 |
| 5 | differs in other angles | 6.75 |

### CC(C)c1noc2c1NC[C@H]1CCCC[C@H]21

| conformer | shape | relative energy (kcal/mol) |
| --- | --- | --- |
| 1 | C1-C2-C4-N5 -122°; C10 on C11 equatorial; C7 on C16 equatorial | 0.00 |
| 2 | C1-C2-C4-N5 59°; C10 on C11 equatorial; C7 on C16 equatorial | 0.98 |
| 3 | C1-C2-C4-N5 -120° | 5.18 |
| 4 | C1-C2-C4-N5 -64° | 6.15 |

### CC(C)c1noc2c1NC[C@H]1CCCC[C@@H]21

| conformer | shape | relative energy (kcal/mol) |
| --- | --- | --- |
| 1 | C1-C2-C4-N5 114°; C10 on C11 axial; C7 on C16 equatorial | 0.00 |
| 2 | C1-C2-C4-N5 -63°; C10 on C11 axial; C7 on C16 equatorial | 0.99 |
| 3 | C1-C2-C4-N5 114° | 3.30 |
| 4 | C1-C2-C4-N5 -115° | 3.93 |
| 5 | C1-C2-C4-N5 -62° | 4.29 |

### O=C(O)/C=C(/O)Cc1ccccc1

| conformer | shape | relative energy (kcal/mol) |
| --- | --- | --- |
| 1 | O1-C2-O3-H14 0°; O1-C2-C4-C5 -4°; C4-C5-O6-H16 -3°; C4-C5-C7-C8 101°; C5-C7-C8-C9 86° | 0.00 |
| 2 | O1-C2-O3-H14 0°; O1-C2-C4-C5 0°; C4-C5-O6-H16 169°; C4-C5-C7-C8 -137°; C5-C7-C8-C9 76° | 0.12 |
| 3 | O1-C2-O3-H14 0°; O1-C2-C4-C5 1°; C4-C5-O6-H16 168°; C4-C5-C7-C8 -133°; C5-C7-C8-C9 -102° | 0.13 |